Isomers, computed (gas phase, 298.15 K)

**C4H6BFO4 (±0.2 kcal/mol)**

isomer	enthalpy above the lowest of these (kcal/mol)
O=C(/C=C/[C@H](O)F)B(O)O	0.0
O=C(/C=C\[C@H](O)F)B(O)O	2.5

**C14H26N2O4S (±0.3 kcal/mol)**

isomer	enthalpy above the lowest of these (kcal/mol)
O=S(=O)(N[C@H]1CCCC[C@H]2COCN[C@@H]21)C1CCOCC1	0.0
O=S(=O)(N[C@H]1CCCC[C@@H]2COCN[C@@H]21)C1CCOCC1	2.2
O=S(=O)(N[C@H]1CCCC[C@@H]2COCN[C@H]21)C1CCOCC1	3.2
O=S(=O)(N[C@H]1CCCC[C@H]2COCN[C@H]21)C1CCOCC1	4.5

**C13H19NO5S (±0.3 kcal/mol)**

isomer	enthalpy above the lowest of these (kcal/mol)
NC#CS[C@H]1[C@@H](C(=O)O)OC[C@@H]2OCCC[C@]12CCO	0.0
NC#CS[C@H]1[C@H](C(=O)O)OC[C@H]2OCCC[C@]21CCO	1.1
NC#CS[C@H]1[C@H](C(=O)O)OC[C@@H]2OCCC[C@]12CCO	2.2
NC#CS[C@H]1[C@H](C(=O)O)OC[C@@H]2OCCC[C@@]12CCO	2.4

**C10H8N2O3 (±0.2 kcal/mol)**

isomer	enthalpy above the lowest of these (kcal/mol)
C=C/C=C(\C(=O)c1ccncc1)[N+](=O)[O-]	0.0
C=C/C=C(/C(=O)c1ccncc1)[N+](=O)[O-]	0.9

**C10H19NO3S (±0.2 kcal/mol)**

isomer	enthalpy above the lowest of these (kcal/mol)
CCOCN(C)[C@H]1CC[C@H](C(=O)O)CS1	0.0
CCOCN(C)[C@H]1CC[C@@H](C(=O)O)CS1	1.1

**C7H8N2O3 (±0.5 kcal/mol)**

isomer	enthalpy above the lowest of these (kcal/mol)
CC(=O)N[C@H]1COC(=O)[C@H]1C#N	0.0
N#CCC[C@](O)(C#N)CC(=O)O	5.0
COC(=O)n1ccc(C(C)=O)n1	13.9
CC(=O)Nc1cc(C(C)=O)on1	27.7
CC(=O)Oc1cc([C@H]2CO2)[nH]n1	42.6

**C12H13FN4OS (±0.3 kcal/mol)**

isomer	enthalpy above the lowest of these (kcal/mol)
F/C(=N\C1CCC1)c1[nH]ccc1CSc1cnno1	0.0
F/C(=N/C1CCC1)c1[nH]ccc1CSc1cnno1	5.7

**C5H7BrN2 (±0.4 kcal/mol)**

isomer	enthalpy above the lowest of these (kcal/mol)
CCc1nc(Br)c[nH]1	0.0
CCc1c[nH]c(Br)n1	1.2
NCc1ccc(Br)[nH]1	8.5
NCc1c[nH]cc1Br	9.6
CCc1cc(Br)n[nH]1	12.4
N#C[C@H]1C[C@@H](Br)CN1	12.7
CCc1cc(Br)[nH]n1	13.0
N#CN1CC[C@H](Br)C1	16.3
C/N=C(\CBr)CC#N	20.1
N#C[C@H]1CCN(Br)C1	30.0